**Computed electron affinities of radicals (isolated molecules, 298.15 K, ±0.5 kcal/mol)**

radical,anion,electron affinity (kcal/mol)
C#CCCC(O)C[NH],C#CCCC(O)C[NH-],34.0
C#CCCC([O])CN,C#CCCC([O-])CN,55.9
[C]#CCCC(O)CN,[C-]#CCCC(O)CN,76.5